Calculated conformers (isolated molecules, atoms numbered as in the SMILES, hydrogens last, ±0.1 kcal/mol)

**O=C(CCCl)SCS**

conformer: shape, energy above the lowest (kcal/mol)
1: O1-C2-C3-C4 -42°; C2-C3-C4-Cl5 -68°; O1-C2-S6-C7 -1°; C2-S6-C7-S8 -76°; S6-C7-S8-H15 74°, 0.00
2: O1-C2-C3-C4 -40°; C2-C3-C4-Cl5 -68°; O1-C2-S6-C7 -1°; C2-S6-C7-S8 78°; S6-C7-S8-H15 -70°, 0.12
3: O1-C2-C3-C4 2°; C2-C3-C4-Cl5 -179°; O1-C2-S6-C7 1°; C2-S6-C7-S8 76°; S6-C7-S8-H15 -74°, 0.41
4: O1-C2-C3-C4 -130°; C2-C3-C4-Cl5 62°; O1-C2-S6-C7 1°; C2-S6-C7-S8 -77°; S6-C7-S8-H15 74°, 1.28
5: O1-C2-C3-C4 -41°; C2-C3-C4-Cl5 -68°; O1-C2-S6-C7 0°; C2-S6-C7-S8 179°; S6-C7-S8-H15 -68°, 1.72

**O=C(CCCl)SCc1ccc(F)cc1**

1: O1-C2-C3-C4 -41°; C2-C3-C4-Cl5 -69°; O1-C2-S6-C7 -4°; C2-S6-C7-C8 -83°; S6-C7-C8-C9 101°, 0.00
2: O1-C2-C3-C4 42°; C2-C3-C4-Cl5 68°; O1-C2-S6-C7 1°; C2-S6-C7-C8 -178°; S6-C7-C8-C9 82°, 0.97
3: O1-C2-C3-C4 0°; C2-C3-C4-Cl5 180°; O1-C2-S6-C7 0°; C2-S6-C7-C8 -180°; S6-C7-C8-C9 -89°, 1.30
4: O1-C2-C3-C4 -127°; C2-C3-C4-Cl5 61°; O1-C2-S6-C7 -1°; C2-S6-C7-C8 -86°; S6-C7-C8-C9 -82°, 1.34

**O=C(CCCl)SCc1cccs1**

1: O1-C2-C3-C4 -43°; C2-C3-C4-Cl5 -68°; O1-C2-S6-C7 -4°; C2-S6-C7-C8 -84°; S6-C7-C8-C9 93°, 0.00
2: O1-C2-C3-C4 45°; C2-C3-C4-Cl5 68°; O1-C2-S6-C7 1°; C2-S6-C7-C8 175°; S6-C7-C8-C9 101°, 1.11
3: O1-C2-C3-C4 -46°; C2-C3-C4-Cl5 -68°; O1-C2-S6-C7 -1°; C2-S6-C7-C8 176°; S6-C7-C8-C9 104°, 1.18
4: O1-C2-C3-C4 3°; C2-C3-C4-Cl5 -180°; O1-C2-S6-C7 1°; C2-S6-C7-C8 177°; S6-C7-C8-C9 102°, 1.42

**O=C(CCF)SCCO**

1: O1-C2-C3-C4 -40°; C2-C3-C4-F5 -68°; O1-C2-S6-C7 0°; C2-S6-C7-C8 -86°; S6-C7-C8-O9 57°; hydrogen bond O9-H···O1 2.08 Å, 0.00
2: O1-C2-C3-C4 -44°; C2-C3-C4-F5 -68°; O1-C2-S6-C7 -2°; C2-S6-C7-C8 -82°; S6-C7-C8-O9 -62°, 0.34
3: O1-C2-C3-C4 45°; C2-C3-C4-F5 68°; O1-C2-S6-C7 7°; C2-S6-C7-C8 -73°; S6-C7-C8-O9 92°; hydrogen bond O9-H···O1 1.89 Å, 0.97
4: O1-C2-C3-C4 7°; C2-C3-C4-F5 179°; O1-C2-S6-C7 0°; C2-S6-C7-C8 -82°; S6-C7-C8-O9 -179°, 1.39
5: O1-C2-C3-C4 47°; C2-C3-C4-F5 68°; O1-C2-S6-C7 0°; C2-S6-C7-C8 -81°; S6-C7-C8-O9 -177°, 1.39

**O=C(CCF)SCc1ccc(Cl)cc1**

1: O1-C2-C3-C4 -43°; C2-C3-C4-F5 -68°; O1-C2-S6-C7 -3°; C2-S6-C7-C8 -86°; S6-C7-C8-C9 96°, 0.00
2: O1-C2-C3-C4 -46°; C2-C3-C4-F5 -68°; O1-C2-S6-C7 -2°; C2-S6-C7-C8 -89°; S6-C7-C8-C9 92°, 0.02
3: O1-C2-C3-C4 -43°; C2-C3-C4-F5 -69°; O1-C2-S6-C7 -1°; C2-S6-C7-C8 180°; S6-C7-C8-C9 89°, 1.05
4: O1-C2-C3-C4 47°; C2-C3-C4-F5 68°; O1-C2-S6-C7 0°; C2-S6-C7-C8 -174°; S6-C7-C8-C9 -99°, 1.06
5: O1-C2-C3-C4 97°; C2-C3-C4-F5 -63°; O1-C2-S6-C7 -7°; C2-S6-C7-C8 -88°; S6-C7-C8-C9 90°, 1.26

**O=C(CCO)SCBr**

1: O1-C2-C3-C4 -14°; C2-C3-C4-O5 66°; C3-C4-O5-H13 -65°; O1-C2-S6-C7 -4°; C2-S6-C7-Br8 -85°; hydrogen bond O5-H···O1 2.18 Å, 0.00
2: O1-C2-C3-C4 -7°; C2-C3-C4-O5 65°; C3-C4-O5-H13 -68°; O1-C2-S6-C7 2°; C2-S6-C7-Br8 87°; hydrogen bond O5-H···O1 2.21 Å, 0.08
3: O1-C2-C3-C4 12°; C2-C3-C4-O5 -66°; C3-C4-O5-H13 66°; O1-C2-S6-C7 1°; C2-S6-C7-Br8 180°; hydrogen bond O5-H···O1 2.17 Å, 1.53